Deprotonation enthalpies, computed (isolated molecules, 298.15 K, ±2 kJ/mol):

CCOC(=O)C(O)CC

{"ion_formed": "CCOC(=O)C([O-])CC", "atom": "O", "deprotonation_enthalpy_kj_per_mol": 1547.3}
{"ion_formed": "CCOC(=O)[C-](O)CC", "atom": "C", "deprotonation_enthalpy_kj_per_mol": 1554.1}

CCOC(=O)C(O)CO

{"ion_formed": "CCOC(=O)C([O-])CO", "atom": "O", "deprotonation_enthalpy_kj_per_mol": 1504.1}
{"ion_formed": "CCOC(=O)C(O)C[O-]", "atom": "O", "deprotonation_enthalpy_kj_per_mol": 1507.0}
{"ion_formed": "CCOC(=O)[C-](O)CO", "atom": "C", "deprotonation_enthalpy_kj_per_mol": 1530.1}

CCOC(=O)C(O)Cl

{"ion_formed": "CCOC(=O)[C-](O)Cl", "atom": "C", "deprotonation_enthalpy_kj_per_mol": 1551.2}

CCOC(=O)C(O)S

{"ion_formed": "CCOC(=O)C(O)[S-]", "atom": "S", "deprotonation_enthalpy_kj_per_mol": 1419.5}
{"ion_formed": "CCOC(=O)[C-](O)S", "atom": "C", "deprotonation_enthalpy_kj_per_mol": 1511.1}

COC(=O)C(O)C(C)C

{"ion_formed": "COC(=O)C([O-])C(C)C", "atom": "O", "deprotonation_enthalpy_kj_per_mol": 1543.0}
{"ion_formed": "COC(=O)[C-](O)C(C)C", "atom": "C", "deprotonation_enthalpy_kj_per_mol": 1554.1}

COC(=O)C(O)F

{"ion_formed": "COC(=O)C([O-])F", "atom": "O", "deprotonation_enthalpy_kj_per_mol": 1453.1}
{"ion_formed": "COC(=O)[C-](O)F", "atom": "C", "deprotonation_enthalpy_kj_per_mol": 1578.6}

COC(=O)C(O)O

{"ion_formed": "COC(=O)C([O-])O", "atom": "O", "deprotonation_enthalpy_kj_per_mol": 1492.5}
{"ion_formed": "COC(=O)[C-](O)O", "atom": "C", "deprotonation_enthalpy_kj_per_mol": 1579.6}

COC(=O)C(O)OC

{"ion_formed": "COC(=O)C([O-])OC", "atom": "O", "deprotonation_enthalpy_kj_per_mol": 1493.4}
{"ion_formed": "COC(=O)[C-](O)OC", "atom": "C", "deprotonation_enthalpy_kj_per_mol": 1577.2}

COC(=O)C(O)SC

{"ion_formed": "COC(=O)[C-](O)SC", "atom": "C", "deprotonation_enthalpy_kj_per_mol": 1513.7}

COC(O)C(=O)OCF

{"ion_formed": "COC([O-])C(=O)OCF", "atom": "O", "deprotonation_enthalpy_kj_per_mol": 1476.1}
{"ion_formed": "CO[C-](O)C(=O)OCF", "atom": "C", "deprotonation_enthalpy_kj_per_mol": 1530.8}

COC(O)C(=O)OCN

{"ion_formed": "COC([O-])C(=O)OCN", "atom": "O", "deprotonation_enthalpy_kj_per_mol": 1499.9}
{"ion_formed": "CO[C-](O)C(=O)OCN", "atom": "C", "deprotonation_enthalpy_kj_per_mol": 1568.3}

COC(O)C(=O)OCO

{"ion_formed": "COC([O-])C(=O)OCO", "atom": "O", "deprotonation_enthalpy_kj_per_mol": 1483.9}
{"ion_formed": "CO[C-](O)C(=O)OCO", "atom": "C", "deprotonation_enthalpy_kj_per_mol": 1529.9}